Computed effects of one substituent (gas phase, 298.15 K, ±2 kJ/mol)

Bond dissociation enthalpy:

substituent	molecule	product	bond dissociation enthalpy (kJ/mol)
formyl	O=Cc1cccc(NCC2CC2)c1	O=Cc1cccc([N]CC2CC2)c1 + [H]	377
trifluoromethyl	FC(F)(F)c1cccc(NCC2CC2)c1	FC(F)(F)c1cccc([N]CC2CC2)c1 + [H]	377
methoxycarbonyl	COC(=O)c1cccc(NCC2CC2)c1	COC(=O)c1cccc([N]CC2CC2)c1 + [H]	375
acetamido	CC(=O)Nc1cccc(NCC2CC2)c1	CC(=O)Nc1cccc([N]CC2CC2)c1 + [H]	374
H	c1ccc(NCC2CC2)cc1	c1ccc([N]CC2CC2)cc1 + [H]	371
methoxy	COc1cccc(NCC2CC2)c1	COc1cccc([N]CC2CC2)c1 + [H]	370
bromo	Brc1cccc(NCC2CC2)c1	Brc1cccc([N]CC2CC2)c1 + [H]	375
fluoro	Fc1cccc(NCC2CC2)c1	Fc1cccc([N]CC2CC2)c1 + [H]	374
acetoxy	CC(=O)Oc1cccc(NCC2CC2)c1	CC(=O)Oc1cccc([N]CC2CC2)c1 + [H]	373
nitro	O=[N+]([O-])c1cccc(NCC2CC2)c1	O=[N+]([O-])c1cccc([N]CC2CC2)c1 + [H]	380
mercapto	Sc1cccc(NCC2CC2)c1	Sc1cccc([N]CC2CC2)c1 + [H]	374
dimethylamino	CN(C)c1cccc(NCC2CC2)c1	CN(C)c1cccc([N]CC2CC2)c1 + [H]	371

Oxidation of the C(=O)-H group with hydrogen peroxide with OO:

substituent	molecule	product	reaction enthalpy (kJ/mol)
trifluoromethyl	O=CN(CO)CC(F)(F)F	O=C(O)N(CO)CC(F)(F)F + O	-345
cyclobutyl	O=CN(CO)CC1CCC1	O=C(O)N(CO)CC1CCC1 + O	-344
methoxymethyl	COCCN(C=O)CO	COCCN(CO)C(=O)O + O	-335
methylsulfonyl	CS(=O)(=O)CN(C=O)CO	CS(=O)(=O)CN(CO)C(=O)O + O	-342
bromo	O=CN(CO)CBr	O=C(O)N(CO)CBr + O	-347
isopropyl	CC(C)CN(C=O)CO	CC(C)CN(CO)C(=O)O + O	-345
propargyl	C#CCCN(C=O)CO	C#CCCN(CO)C(=O)O + O	-344
H	CN(C=O)CO	CN(CO)C(=O)O + O	-346
fluoro	O=CN(CO)CF	O=C(O)N(CO)CF + O	-346
2-oxopropyl	CC(=O)CCN(C=O)CO	CC(=O)CCN(CO)C(=O)O + O	-340
2-furyl	O=CN(CO)Cc1ccco1	O=C(O)N(CO)Cc1ccco1 + O	-342
benzyl	O=CN(CO)CCc1ccccc1	O=C(O)N(CO)CCc1ccccc1 + O	-342